Electron affinities of radicals, calculated (isolated molecules, 298.15 K, ±0.5 kcal/mol)

radical,anion,electron affinity (kcal/mol)
CC(C[NH])CBr,CC(C[NH-])CBr,25.3
CC1C[C](CO)C(=O)O1,CC1C[C-](CO)C(=O)O1,44.8
[NH]c1cccnc1S,[NH-]c1cccnc1S,46.7
CC1CC(C[O])C(=O)O1,CC1CC(C[O-])C(=O)O1,56.3
Nc1cccnc1[S],Nc1cccnc1[S-],57.6